Effects of one substituent, calculated (isolated molecules, 298.15 K, ±0.5 kcal/mol)

Addition of methanol to the carbonyl group with CO

substituent: molecule | product | reaction enthalpy (kcal/mol)
- H: CC(=O)C[Si](C)(C)C | COC(C)(O)C[Si](C)(C)C | -6.0
- methoxycarbonyl: COC(=O)CC(=O)C[Si](C)(C)C | COC(=O)CC(O)(C[Si](C)(C)C)OC | -8.7
- cyanomethyl: C[Si](C)(C)CC(=O)CCC#N | COC(O)(CCC#N)C[Si](C)(C)C | -4.5
- carbamoyl: C[Si](C)(C)CC(=O)CC(N)=O | COC(O)(CC(N)=O)C[Si](C)(C)C | -6.5
- 2-thienyl: C[Si](C)(C)CC(=O)Cc1cccs1 | COC(O)(Cc1cccs1)C[Si](C)(C)C | -7.1
- ethyl: CCCC(=O)C[Si](C)(C)C | CCCC(O)(C[Si](C)(C)C)OC | -4.5
- hydroxymethyl: C[Si](C)(C)CC(=O)CCO | COC(O)(CCO)C[Si](C)(C)C | -3.5

Bond dissociation enthalpy

substituent: molecule | product | bond dissociation enthalpy (kcal/mol)
- H: ClCCCCl | [CH2]Cl + [CH2]CCl | 88.8
- hydroxy: OC(Cl)CCCl | O[CH]Cl + [CH2]CCl | 88.2
- cyclopropyl: ClCCC(Cl)C1CC1 | [CH2]CCl + Cl[CH]C1CC1 | 86.8
- 2-thienyl: ClCCC(Cl)c1cccs1 | [CH2]CCl + Cl[CH]c1cccs1 | 75.2
- methoxymethyl: COCC(Cl)CCCl | COC[CH]Cl + [CH2]CCl | 89.6
- trimethylsilyl: C[Si](C)(C)C(Cl)CCCl | C[Si](C)(C)[CH]Cl + [CH2]CCl | 84.4
- hydroxymethyl: OCC(Cl)CCCl | OC[CH]Cl + [CH2]CCl | 90.1

Proton affinity

substituent: molecule | product | proton affinity (kcal/mol)
- ethyl: CCCC(=O)NCC1CC1 | CCCC(=[OH+])NCC1CC1 | 219.0
- 4-methoxyphenyl: COc1ccc(CC(=O)NCC2CC2)cc1 | COc1ccc(CC(=[OH+])NCC2CC2)cc1 | 223.6
- chloro: O=C(CCl)NCC1CC1 | [OH+]=C(CCl)NCC1CC1 | 210.0
- methoxy: COCC(=O)NCC1CC1 | COCC(=[OH+])NCC1CC1 | 218.4
- formyl: O=CCC(=O)NCC1CC1 | O=CCC(=[OH+])NCC1CC1 | 217.5
- benzyl: O=C(CCc1ccccc1)NCC1CC1 | [OH+]=C(CCc1ccccc1)NCC1CC1 | 221.8
- hydroxy: O=C(CO)NCC1CC1 | OCC(=[OH+])NCC1CC1 | 215.9
- fluoro: O=C(CF)NCC1CC1 | [OH+]=C(CF)NCC1CC1 | 208.3
- isopropenyl: C=C(C)CC(=O)NCC1CC1 | C=C(C)CC(=[OH+])NCC1CC1 | 220.5
- phenyl: O=C(Cc1ccccc1)NCC1CC1 | [OH+]=C(Cc1ccccc1)NCC1CC1 | 221.4
- acetamido: CC(=O)NCC(=O)NCC1CC1 | CC(=O)NCC(=[OH+])NCC1CC1 | 225.2
- amino: NCC(=O)NCC1CC1 | NCC(=[OH+])NCC1CC1 | 223.7